Geometry (computed, gas phase, Å, at the energy minimum)

CO/C=C\C=C/[Si](C)(C)C, C8H16OSi:

Rotational constants (GHz): 2.657, 0.417, 0.408

26
CO/C=C\C=C/[Si](C)(C)C C8H16OSi
C 4.53 1.88 0.12
H 4.42 2.81 -0.44
H -2.55 -3.20 0.41
H -1.73 -1.00 2.41
C 2.24 1.51 0.11
H 0.17 -2.45 -0.63
Si -1.77 -0.90 -0.06
C 1.10 -0.64 -0.29
H -3.05 0.02 1.84
H -2.74 -2.82 -1.30
C 1.12 0.77 0.05
H -2.23 0.02 -2.32
C -2.84 -2.42 -0.29
H -3.34 0.70 -1.12
H -3.89 -2.19 -0.12
H -1.40 0.64 1.86
C -2.30 0.41 -1.30
H 2.07 -1.08 -0.49
H 0.19 1.28 0.27
O 3.46 1.00 -0.16
H 4.58 2.10 1.19
H 2.21 2.56 0.38
C -2.01 -0.24 1.67
H -1.69 1.30 -1.24
H 5.44 1.38 -0.19
C -0.00 -1.41 -0.36

CO/C=C\C=C\[Si](C)(C)C, C8H16OSi:

Rotational constants (GHz): 2.333, 0.398, 0.381

26
CO/C=C\C=C\[Si](C)(C)C C8H16OSi
H 2.17 -0.80 -1.92
H 4.19 -0.59 -0.62
H -2.26 2.37 -1.30
H 0.73 0.11 0.69
H -3.86 1.67 -1.01
H 5.02 -0.86 1.65
C 0.76 -0.20 -0.35
H -3.23 -1.77 -1.56
H -4.14 -1.26 -0.14
H -0.28 -0.59 -2.11
C -1.92 0.59 1.41
H -1.29 1.47 1.53
C -0.38 -0.29 -1.06
H -2.90 0.83 1.82
H 4.39 0.41 2.72
C -3.14 -1.45 -0.52
H -2.92 1.19 -2.42
H -2.71 -2.28 0.04
C 2.08 -0.48 -0.89
C 4.52 0.10 1.68
C 3.22 -0.37 -0.18
H 5.13 0.85 1.16
C -2.85 1.46 -1.37
Si -2.07 0.08 -0.38
O 3.23 0.02 1.11
H -1.49 -0.21 2.02